# Computed geometry and vibrations of C1C[C@H]2CC[C@H]3CCSCC[C@@]23C1, C12H20S (isolated molecules, Å, at the energy minimum)

Frequencies (harmonic, cm-1): 75, 101, 145, 168, 203, 234, 244, 292, 333, 358, 400, 421, 468, 492, 543, 575, 588, 638, 658, 704, 714, 784, 799, 835, 865, 893, 907, 922, 928, 942, 981, 987, 996, 1020, 1034, 1044, 1068, 1082, 1107, 1118, 1132, 1151, 1164, 1196, 1208, 1222, 1238, 1246, 1254, 1265, 1278, 1286, 1304, 1308, 1314, 1321, 1328, 1336, 1343, 1364, 1378, 1382, 1406, 1420, 1469, 1477, 1482, 1490, 1496, 1501, 1517, 1519, 1528, 2978, 3009, 3025, 3032, 3041, 3046, 3050, 3051, 3055, 3056, 3061, 3072, 3077, 3088, 3091, 3099, 3103, 3107, 3110, 3115
Zero-point energy: 791 kJ/mol
Entropy at 298.15 K (vibrations below 60 cm^-1 counted as 60): 436.8 J/(mol K)
Rotational constants (GHz): 1.110, 0.620, 0.491

33
C12H20S
C 2.540 0.388 -0.561
C 1.966 -0.590 -1.632
C 0.480 -0.266 -1.610
C -0.678 -1.165 -1.995
C -1.874 -0.428 -1.329
C -1.277 0.605 -0.319
C -2.137 0.754 0.935
C -1.400 1.307 2.152
S -0.710 0.028 3.232
C 0.600 -0.744 2.249
C 0.279 -1.073 0.795
C 0.176 0.138 -0.158
C 1.323 1.129 0.051
H 3.257 1.087 -0.988
H 3.068 -0.169 0.214
H 2.161 -1.629 -1.363
H 2.409 -0.428 -2.614
H 0.355 0.661 -2.186
H -0.804 -1.275 -3.071
H -0.553 -2.164 -1.575
H -2.490 0.077 -2.073
H -2.526 -1.131 -0.809
H -1.228 1.582 -0.812
H -2.569 -0.210 1.213
H -2.980 1.409 0.696
H -0.630 2.025 1.870
H -2.093 1.824 2.816
H 0.792 -1.671 2.791
H 1.508 -0.147 2.318
H 1.070 -1.741 0.446
H -0.647 -1.651 0.759
H 1.106 2.034 -0.521
H 1.504 1.435 1.079